Geometry and vibrations (computed, gas phase, Å, at the energy minimum)

C=C/C=C(\C(=C)C)C(=O)c1ccc(N)cc1, C14H15NO

Vibrational wavenumbers, cm⁻¹: 31, 52, 62, 71, 104, 133, 147, 184, 186, 223, 251, 266, 294, 322, 344, 370, 387, 421, 443, 463, 499, 500, 573, 594, 629, 647, 680, 703, 722, 775, 789, 829, 834, 857, 883, 924, 931, 950, 957, 973, 987, 989, 1030, 1031, 1037, 1072, 1088, 1115, 1145, 1194, 1211, 1270, 1298, 1316, 1317, 1335, 1358, 1385, 1411, 1444, 1463, 1467, 1488, 1505, 1554, 1623, 1624, 1651, 1670, 1675, 1687, 1694, 3033, 3103, 3131, 3144, 3146, 3153, 3174, 3174, 3190, 3200, 3205, 3236, 3243, 3576, 3683
Zero-point energy: 667 kJ/mol
Entropy at 298.15 K (vibrations below 60 cm^-1 counted as 60): 528.5 J/(mol K)
Rotational constants (GHz): 0.892, 0.303, 0.250

31
C=C/C=C(\C(=C)C)C(=O)c1ccc(N)cc1 C14H15NO
C -3.045 0.669 2.542
C -2.473 -0.350 1.886
C -1.554 -0.135 0.784
C -0.986 -1.088 0.012
C -1.281 -2.536 0.118
C -2.535 -2.994 0.075
C -0.097 -3.451 0.249
C -0.073 -0.691 -1.105
O -0.056 -1.358 -2.128
C 0.798 0.507 -0.977
C 1.210 1.151 -2.148
C 2.065 2.235 -2.101
C 2.564 2.691 -0.875
N 3.388 3.807 -0.823
C 2.173 2.039 0.297
C 1.296 0.966 0.244
H -3.711 0.499 3.375
H -2.858 1.694 2.252
H -2.679 -1.370 2.181
H -1.302 0.900 0.580
H -2.741 -4.054 0.148
H -3.374 -2.326 -0.059
H -0.419 -4.484 0.366
H 0.509 -3.176 1.114
H 0.535 -3.381 -0.635
H 0.845 0.781 -3.096
H 2.359 2.736 -3.015
H 3.968 3.875 -0.004
H 3.898 4.000 -1.668
H 2.560 2.375 1.250
H 1.017 0.467 1.161

C=C/C=C(/C(=C)C)C(=O)c1ccco1, C12H12O2

Vibrational wavenumbers, cm⁻¹: 21, 55, 60, 81, 119, 150, 154, 192, 210, 232, 272, 334, 346, 402, 417, 510, 519, 581, 606, 626, 652, 692, 755, 773, 775, 850, 889, 899, 901, 910, 917, 930, 936, 966, 998, 1015, 1027, 1038, 1068, 1106, 1114, 1199, 1219, 1256, 1299, 1321, 1331, 1394, 1418, 1436, 1446, 1463, 1491, 1508, 1509, 1605, 1618, 1664, 1676, 1724, 3036, 3098, 3134, 3147, 3155, 3163, 3172, 3245, 3245, 3261, 3271, 3289
Zero-point energy: 544 kJ/mol
Entropy at 298.15 K (vibrations below 60 cm^-1 counted as 60): 489.8 J/(mol K)
Rotational constants (GHz): 0.861, 0.547, 0.426

26
C=C/C=C(/C(=C)C)C(=O)c1ccco1 C12H12O2
C 1.466 3.040 1.322
C 1.243 1.948 0.577
C -0.063 1.621 0.038
C -0.340 0.529 -0.706
C -1.675 0.237 -1.240
C -1.899 -0.850 -1.995
C -2.788 1.190 -0.914
C 0.758 -0.451 -1.023
O 1.331 -0.455 -2.093
C 1.075 -1.410 0.036
C 0.560 -1.589 1.288
C 1.258 -2.694 1.852
C 2.140 -3.097 0.899
O 2.045 -2.332 -0.209
H 2.448 3.265 1.709
H 0.666 3.730 1.553
H 2.066 1.279 0.357
H -0.856 2.328 0.249
H -1.110 -1.538 -2.263
H -2.888 -1.057 -2.377
H -2.576 2.187 -1.302
H -3.720 0.843 -1.353
H -2.928 1.282 0.164
H -0.216 -0.996 1.738
H 1.127 -3.130 2.826
H 2.875 -3.881 0.865